Calculated proton affinities of CC(=O)C1CCCCC1C (gas phase, 298.15 K, ±0.5 kcal/mol)

ion formed: atom | proton affinity (kcal/mol)
- CC(=[OH+])C1CCCCC1C: O | 203.7